# Reaction enthalpies from bond strengths (calculated, gas phase, 298.15 K, bond dissociation enthalpies in kJ/mol, from a machine-learned potential, ±1.9 kJ/mol)

cyanomethylcyclopropane (N#CCC1CC1) + hydrogen fluoride (F) -> fluoromethylcyclopropane (FCC1CC1) + hydrogen cyanide (C#N): ΔH 74.7 kJ/mol
  broken: C-C in cyanomethylcyclopropane (N#CCC1CC1) 494.3, F-H in hydrogen fluoride (F) 570.3
  formed: C-F in fluoromethylcyclopropane (FCC1CC1) 461.6, C-H in hydrogen cyanide (C#N) 528.3

N#CCC1CC1C(=O)O + hydrogen peroxide (OO) -> O=C(O)O + N#CCC1CC1O: ΔH -252.8 kJ/mol
  broken: C-C in N#CCC1CC1C(=O)O 435.0, O-O in hydrogen peroxide (OO) 209.5
  formed: C-O in O=C(O)O 465.2, C-O in N#CCC1CC1O 432.1

carbamoylcyclopropane (NC(=O)C1CC1) + chloromethane (CCl) -> acetamide (CC(N)=O) + chlorocyclopropane (ClC1CC1): ΔH 12.1 kJ/mol
  broken: C-C in carbamoylcyclopropane (NC(=O)C1CC1) 413.1, C-Cl in chloromethane (CCl) 349.7
  formed: C-C in acetamide (CC(N)=O) 366.9, C-Cl in chlorocyclopropane (ClC1CC1) 383.8